Electron affinities of radicals (computed, isolated molecules, 298.15 K, from a machine-learned potential, ±0.4 kcal/mol):

radical: anion | electron affinity (kcal/mol)
[N-]=[N+]=CC(=O)[CH]CO: [N-]=[N+]=CC(=O)[CH-]CO | 53.1
[N-]=[N+]=CC(=O)CC[O]: [N-]=[N+]=CC(=O)CC[O-] | 51.9
[N-]=[N+]=CC(=O)[CH]O: [N-]=[N+]=CC(=O)[CH-]O | 36.6
[N-]=[N+]=CC(=O)C[O]: [N-]=[N+]=CC(=O)C[O-] | 51.9
[N-]=[N+]=CC(=O)[CH][SiH3]: [N-]=[N+]=CC(=O)[CH-][SiH3] | 58.7
[CH2]C(=O)OCC(=O)Cl: [CH2-]C(=O)OCC(=O)Cl | 51.7
CC(=O)O[CH]C(=O)Cl: CC(=O)O[CH-]C(=O)Cl | 60.5
CC(C)[CH]C(=O)Cl: CC(C)[CH-]C(=O)Cl | 56.3
CO[CH]C(=O)Cl: CO[CH-]C(=O)Cl | 48.5
N#C[CH]C(=O)Cl: N#C[CH-]C(=O)Cl | 82.1
N#C[CH]CC(=O)Cl: N#C[CH-]CC(=O)Cl | 49.1
N#CC[CH]C(=O)Cl: N#CC[CH-]C(=O)Cl | 70.0
O=C(Cl)[CH]B(O)O: O=C(Cl)[CH-]B(O)O | 74.2
[O]B(O)CC(=O)Cl: O=C(Cl)CB([O-])O | 85.7
O=C(Cl)[CH]Br: O=C(Cl)[CH-]Br | 65.7
O=C(Cl)[CH]C1CO1: O=C(Cl)[CH-]C1CO1 | 63.9